Computed dissociation curves (gas phase, molecules kept rigid in the shapes that they have in contact, zero with the same shapes far apart, ±0.4 kJ/mol)

carbon disulfide, S=C=S and neopentane, CC(C)(C)C, S···C:

| distance (Å) | energy (kJ/mol) |
| --- | --- |
| 3.65 | -4 |
| 3.85 | -8 |
| 4.05 | -9 |
| 4.25 | -8 |
| 4.45 | -7 |
| 4.75 | -6 |
| 5.05 | -4 |
| 5.55 | -3 |
| 6.05 | -2 |
| 7.05 | -1 |
| 8.05 | 0 |
| 10.05 | 0 |

CC(C)CC=O and ammonia, N, O···H:

| distance (Å) | energy (kJ/mol) |
| --- | --- |
| 1.83 | -10 |
| 2.03 | -17 |
| 2.23 | -19 |
| 2.43 | -18 |
| 2.63 | -16 |
| 2.93 | -13 |
| 3.23 | -10 |
| 3.73 | -6 |
| 4.23 | -4 |
| 5.23 | -2 |
| 6.23 | -1 |
| 8.23 | 0 |

COC(=S)CF and ammonia, N, S···N:

| distance (Å) | energy (kJ/mol) |
| --- | --- |
| 3.27 | -10 |
| 3.47 | -15 |
| 3.67 | -16 |
| 3.87 | -16 |
| 4.07 | -14 |
| 4.37 | -11 |
| 4.67 | -8 |
| 5.17 | -5 |
| 5.67 | -3 |
| 6.67 | -1 |
| 7.67 | 0 |
| 9.67 | 0 |

bromide, [Br-] and ethane, CC, Br···C:

| distance (Å) | energy (kJ/mol) |
| --- | --- |
| 3.43 | -10 |
| 3.63 | -14 |
| 3.83 | -15 |
| 4.03 | -15 |
| 4.23 | -13 |
| 4.53 | -11 |
| 4.83 | -9 |
| 5.33 | -6 |
| 5.83 | -4 |
| 6.83 | -2 |
| 7.83 | -1 |
| 9.83 | -1 |